Reaction enthalpies from bond strengths (calculated, gas phase, 298.15 K, bond dissociation enthalpies in kJ/mol, machine-learned potential, ±2 kJ/mol)

COCNC(=O)C(N)Br + [H][H] → COCN + NC(Br)C=O
Broken: N-C in COCNC(=O)C(N)Br 423, H-H in [H][H] 435
Formed: N-H in COCN 428, C-H in NC(Br)C=O 388
ΔH = 858 - 816 = 42 kJ/mol

COC(=O)COC(=O)CS(C)(=O)=O + N → COC(=O)COC(=O)C(N)S(C)(=O)=O + [H][H]
Broken: C-H in COC(=O)COC(=O)CS(C)(=O)=O 418, N-H in N 449
Formed: C-N in COC(=O)COC(=O)C(N)S(C)(=O)=O 364, H-H in [H][H] 435
ΔH = 867 - 799 = 68 kJ/mol

COC(O)C(=O)OCNC(C)=O + O → CC(=O)NCOO + COC(O)C=O
Broken: O-C in COC(O)C(=O)OCNC(C)=O 430, O-H in O 496
Formed: O-O in CC(=O)NCOO 190, C-H in COC(O)C=O 387
ΔH = 926 - 577 = 349 kJ/mol

CC(=O)CCN=[N+]=[N-] + O → CC(=O)C(O)CN=[N+]=[N-] + [H][H]
Broken: C-H in CC(=O)CCN=[N+]=[N-] 393, O-H in O 496
Formed: C-O in CC(=O)C(O)CN=[N+]=[N-] 382, H-H in [H][H] 435
ΔH = 889 - 817 = 72 kJ/mol

COCC(O)C(=O)CC#N + [H][H] → C + N#CCC(=O)C(O)CO
Broken: C-O in COCC(O)C(=O)CC#N 356, H-H in [H][H] 435
Formed: C-H in C 438, O-H in N#CCC(=O)C(O)CO 454
ΔH = 791 - 892 = -101 kJ/mol